Conformers of N#C[C@@H](C=O)COC(F)(F)F (calculated, gas phase, atoms numbered as in the SMILES, hydrogens last, machine-learned potential, ±0.4 kJ/mol)

conformer: shape, ΔE (kJ/mol)
1: C2-C3-C4-O5 136°; C2-C3-C6-O7 65°; C3-C6-O7-C8 -178°; C6-O7-C8-F9 -179°, 0.0
2: C2-C3-C4-O5 162°; C2-C3-C6-O7 -58°; C3-C6-O7-C8 -179°; C6-O7-C8-F9 -60°, 0.5
3: C2-C3-C4-O5 138°; C2-C3-C6-O7 60°; C3-C6-O7-C8 100°; C6-O7-C8-F9 -56°, 1.6
4: C2-C3-C4-O5 116°; C2-C3-C6-O7 169°; C3-C6-O7-C8 -101°; C6-O7-C8-F9 176°, 3.2